Enthalpies of isomers (calculated, gas phase, 298.15 K)

C11H16O2 (±2 kJ/mol):

isomer: ΔH relative to the lowest isomer listed (kJ/mol)
- C=CC/C=C/[C@H](CC(C)=O)OC=C: 58
- CC(C)(C)/C=C/OCc1ccco1: 0

C12H19N3O4 (±1.2 kJ/mol):

- OCC[C@H]1[C@H]2CC[C@H]2C[C@@H](Oc2nnno2)C[C@@H]1O: 15
- OCC[C@H]1[C@H]2CC[C@@H]2C[C@@H](Oc2nnno2)C[C@@H]1O: 12
- OCC[C@H]1[C@H]2CC[C@H]2C[C@H](Oc2nnno2)C[C@H]1O: 9
- OCC[C@H]1[C@H]2CC[C@@H]2C[C@H](Oc2nnno2)C[C@H]1O: 0

C14H16S (±1 kJ/mol):

- C=CC(C=C)S/C=C\c1ccc(C)cc1: 3
- C=CC(C=C)S/C=C/c1ccc(C)cc1: 0